Conformers, computed (gas phase, atoms numbered as in the SMILES, hydrogens last, ±0.1 kcal/mol):

CC(=O)c1cc(/C=N/c2cc(C#N)cn2C)c2cncnc2c1:

conformer: shape, energy above the lowest (kcal/mol)
1: C1-C2-C4-C5 178°; C5-C6-C7-N8 -179°; C7-N8-C9-C10 1°, 0.00
2: C1-C2-C4-C5 -179°; C5-C6-C7-N8 -11°; C7-N8-C9-C10 -11°, 1.58
3: C1-C2-C4-C5 1°; C5-C6-C7-N8 175°; C7-N8-C9-C10 -10°, 1.72
4: C1-C2-C4-C5 2°; C5-C6-C7-N8 -7°; C7-N8-C9-C10 -13°, 2.74

CC(=O)c1cc(/C=N\c2cc(C#N)cn2C)c2cncnc2c1:

1: C1-C2-C4-C5 179°; C5-C6-C7-N8 -122°; C7-N8-C9-C10 26°, 0.00
2: C1-C2-C4-C5 174°; C5-C6-C7-N8 -67°; C7-N8-C9-C10 -23°, 1.10

CC(C)[C@H]1C[C@H](Cl)[C@@H](N(C)C)[C@@H](NO)C1:

1: C1-C2-C4-C5 165°; C6-C8-N9-C10 -89°; C8-C12-N13-O14 -59°; C12-N13-O14-H36 -124°; C2 on C4 equatorial; Cl7 on C6 axial; N9 on C8 axial; N13 on C12 equatorial, 0.00
2: C1-C2-C4-C5 167°; C6-C8-N9-C10 -80°; C8-C12-N13-O14 81°; C12-N13-O14-H36 -81°; C2 on C4 equatorial; Cl7 on C6 axial; N9 on C8 axial; N13 on C12 equatorial; hydrogen bond O14-H···N9 2.08 Å, 0.72
3: C1-C2-C4-C5 57°; C6-C8-N9-C10 -58°; C8-C12-N13-O14 -157°; C12-N13-O14-H36 -128°; hydrogen bond N13-H···N9 2.30 Å, 1.07
4: C1-C2-C4-C5 167°; C6-C8-N9-C10 163°; C8-C12-N13-O14 -154°; C12-N13-O14-H36 -128°; C2 on C4 equatorial; Cl7 on C6 axial; N9 on C8 axial; N13 on C12 equatorial, 1.16
5: C1-C2-C4-C5 58°; C6-C8-N9-C10 155°; C8-C12-N13-O14 -42°; C12-N13-O14-H36 -121°; C2 on C4 equatorial; Cl7 on C6 axial; N9 on C8 axial; N13 on C12 equatorial, 1.69